## (AgBr)4 clusters by shape (±1.7 kJ/mol), computed

| shape | neighbours per atom | length × width × height (Å) | energy above the lowest (kJ/mol) |
| --- | --- | --- | --- |
| flat ring | 2.0 | 5.0 × 4.9 × 0.2 | 6 |
| cube | 3.0 | 3.2 × 3.2 × 3.1 | 58 |
| puckered ring | 2.0 | 4.4 × 4.4 × 2.3 | 0 |

Lowest (Å):
8
Ag4Br4
Ag     -0.330      0.806     -2.145
Br      1.637      2.184     -2.692
Br      1.219      2.693      2.190
Ag      1.422      2.428     -0.250
Ag     -0.614     -1.367     -0.029
Br     -2.307     -0.568     -1.629
Br      1.068     -2.191      1.570
Ag      1.138      0.253      1.865


## (KCl)4 clusters by shape (±0.017 eV)

shape       neighbours per atom  length × width × height (Å)  energy above the lowest (eV)
flat sheet  2.5                  8.8 × 3.1 × 0.0              0.82
cube        3.0                  3.1 × 3.1 × 3.0              0.00
flat ring   2.0                  6.9 × 6.9 × 0.0              1.19

Lowest (Å):
8
K4Cl4
K      -4.082      0.359     -1.069
K      -2.464      3.082      1.526
Cl     -2.038      2.480     -1.339
Cl     -2.058     -1.668     -0.332
K      -0.032      0.481     -0.486
Cl     -4.601      1.050      1.760
Cl     -0.375      1.166      2.371
K      -2.494     -0.894      2.489


## (LiBr)24 clusters by shape (from a machine-learned potential, ±0.4 kcal/mol)

| shape | neighbours per atom | length × width × height (Å) | energy above the lowest of the shapes tried (kcal/mol) |
| --- | --- | --- | --- |
| stack of 8 rings of 6 atoms | 3.8 | 18.0 × 5.5 × 4.8 | 20.0 |
| block of 3 × 4 × 4 atoms | 4.3 | 8.2 × 8.2 × 5.6 | 0.0 |
| stack of 4 rings of 12 atoms | 3.5 | 10.0 × 9.9 × 8.0 | 65.6 |
| stack of 6 rings of 8 atoms | 3.7 | 13.0 × 6.5 × 6.5 | 38.4 |
| block of 2 × 4 × 6 atoms | 4.2 | 13.0 × 8.2 × 3.0 | 1.7 |

Lowest (Å):
atom,x,y,z
Li,0.165,0.201,0.200
Br,-0.204,-0.252,2.543
Li,0.027,0.018,5.221
Br,-0.038,-0.149,7.724
Br,-0.216,2.544,-0.241
Li,-0.096,2.416,2.420
Br,-0.297,2.514,5.059
Li,0.017,2.356,7.558
Li,0.024,5.221,0.023
Br,-0.297,5.059,2.521
Li,-0.103,5.157,5.162
Br,-0.229,5.029,7.824
Br,-0.040,7.724,-0.143
Li,0.015,7.557,2.362
Br,-0.230,7.821,5.037
Li,0.138,7.374,7.381
Br,2.535,-0.236,-0.251
Li,2.527,-0.125,2.455
Br,2.527,-0.289,5.031
Li,2.522,-0.015,7.600
Li,2.526,2.455,-0.124
Br,2.523,2.482,2.482
Li,2.526,2.426,5.163
Br,2.516,2.554,7.881
Br,2.525,5.029,-0.289
Li,2.514,5.159,2.425
Br,2.515,5.106,5.107
Li,2.516,5.130,7.713
Li,2.520,7.598,-0.010
Br,2.515,7.875,2.559
Li,2.512,7.714,5.136
Br,2.505,7.830,7.833
Li,4.901,0.212,0.209
Br,5.266,-0.239,2.553
Li,5.025,0.027,5.227
Br,5.082,-0.141,7.733
Br,5.276,2.555,-0.232
Li,5.144,2.427,2.428
Br,5.336,2.527,5.070
Li,5.016,2.363,7.568
Li,5.025,5.226,0.032
Br,5.338,5.068,2.531
Li,5.137,5.171,5.169
Br,5.250,5.042,7.832
Br,5.080,7.730,-0.135
Li,5.015,7.565,2.369
Br,5.250,7.835,5.046
Li,4.876,7.386,7.389


## (NaI)15 clusters by shape (±1.7 kJ/mol)

shape: block of 2 × 3 × 5 atoms, stack of 5 rings of 6 atoms, stack of 3 rings of 10 atoms
neighbours per atom: 3.9, 3.6, 3.3
length × width × height (Å): 12.6 × 6.4 × 3.6, 12.4 × 6.5 × 5.7, 10.1 × 9.9 × 6.3
energy above the lowest of the shapes tried (kJ/mol): 0, 46, 163

Lowest (Å):
Na 0.339 0.165 0.253
I -0.235 -0.114 3.182
Na 0.198 0.072 6.212
I -0.246 -0.095 9.241
Na 0.318 0.201 12.170
I -0.223 3.094 -0.097
Na -0.009 3.103 3.081
I -0.275 3.114 6.201
Na -0.021 3.122 9.322
I -0.246 3.133 12.499
Na 0.359 6.021 0.233
I -0.213 6.321 3.161
Na 0.217 6.153 6.191
I -0.225 6.341 9.221
Na 0.335 6.059 12.152
I 3.273 0.017 0.085
Na 2.903 0.027 3.131
I 3.246 -0.121 6.218
Na 2.892 0.047 9.301
I 3.254 0.056 12.350
Na 2.971 3.083 0.100
I 3.164 3.093 3.182
Na 2.947 3.103 6.207
I 3.153 3.113 9.233
Na 2.949 3.124 12.313
I 3.295 6.148 0.064
Na 2.924 6.160 3.111
I 3.266 6.326 6.197
Na 2.911 6.180 9.282
I 3.271 6.188 12.332